**Calculated electron affinities of radicals (gas phase, 298.15 K, ±2 kJ/mol)**

radical: anion | electron affinity (kJ/mol)
[CH2]C(=O)NC(C)(C)CC(N)=O: [CH2-]C(=O)NC(C)(C)CC(N)=O | 206.1
CC(=O)[N]C(C)(C)CC(N)=O: CC(=O)[N-]C(C)(C)CC(N)=O | 303.9
CC(=O)NC(C)(C)[CH]C(N)=O: CC(=O)NC(C)(C)[CH-]C(N)=O | 206.9
CC(=O)NC(C)(C)CC([NH])=O: CC(=O)NC(C)(C)CC([NH-])=O | 338.5
[O]CCN1CCNC1: [O-]CCN1CCNC1 | 194.1
OCCN1CC[N]C1: OCCN1CC[N-]C1 | 101.2
[C]#CC1CCN(C(F)(F)F)C1: [C-]#CC1CCN(C(F)(F)F)C1 | 316.0
[CH2]S(=O)(=O)N1CCC(O)C1: [CH2-]S(=O)(=O)N1CCC(O)C1 | 240.5
CS(=O)(=O)N1CCC([O])C1: CS(=O)(=O)N1CCC([O-])C1 | 272.0
CCC1C[N]CN1: CCC1C[N-]CN1 | 80.3
CCC1CNC[N]1: CCC1CNC[N-]1 | 93.0
[CH2]C(=O)Cc1cccc(CCl)c1: [CH2-]C(=O)Cc1cccc(CCl)c1 | 211.1
CC(=O)[CH]c1cccc(CCl)c1: CC(=O)[CH-]c1cccc(CCl)c1 | 218.0
CC1CCC(C[N]c2cc(Br)cc(S(C)(=O)=O)c2)CC1: CC1CCC(C[N-]c2cc(Br)cc(S(C)(=O)=O)c2)CC1 | 253.2
[CH2]S(=O)(=O)c1cc(Br)cc(NCC2CCC(C)CC2)c1: [CH2-]S(=O)(=O)c1cc(Br)cc(NCC2CCC(C)CC2)c1 | 236.6
[CH2]C(=O)OCC(N)CC(C)(C)C: [CH2-]C(=O)OCC(N)CC(C)(C)C | 192.4
CC(=O)OCC([NH])CC(C)(C)C: CC(=O)OCC([NH-])CC(C)(C)C | 129.1